Bonds broken and formed (calculated, gas phase, 298.15 K, bond dissociation enthalpies in kJ/mol, ±2 kJ/mol)

C=Cc1cc(CN)[nH]n1 + hydrogen chloride, Cl → vinyl chloride, C=CCl + NCc1ccn[nH]1
Broken: C-C in C=Cc1cc(CN)[nH]n1 510, Cl-H in hydrogen chloride, Cl 431
Formed: C-Cl in vinyl chloride, C=CCl 396, C-H in NCc1ccn[nH]1 490
ΔH = 941 - 886 = 55 kJ/mol

C=Cc1cc(N(C)C)n[nH]1 + hydrogen chloride, Cl → C=Cc1cc(N(C)CCl)n[nH]1 + hydrogen, [H][H]
Broken: C-H in C=Cc1cc(N(C)C)n[nH]1 382, Cl-H in hydrogen chloride, Cl 431
Formed: C-Cl in C=Cc1cc(N(C)CCl)n[nH]1 333, H-H in hydrogen, [H][H] 435
ΔH = 813 - 768 = 45 kJ/mol

C=Cc1cc(S)[nH]n1 + hydrogen peroxide, OO → vinyl alcohol, C=CO + Oc1cc(S)[nH]n1
Broken: C-C in C=Cc1cc(S)[nH]n1 510, O-O in hydrogen peroxide, OO 210
Formed: C-O in vinyl alcohol, C=CO 459, C-O in Oc1cc(S)[nH]n1 490
ΔH = 720 - 949 = -229 kJ/mol